# Conformers (calculated, isolated molecules, atoms numbered as in the SMILES, hydrogens last, ±0.1 kcal/mol)

## CC(C)(C)[C@H]1CO[C@@H](C(=O)O)C1

conformer: shape, energy above the lowest (kcal/mol)
1: C1-C2-C5-C6 59°; O7-C8-C9-O10 -178°; C8-C9-O11-H26 -3°; hydrogen bond O11-H···O7 1.90 Å, 0.00
2: C1-C2-C5-C6 56°; O7-C8-C9-O10 17°; C8-C9-O11-H26 -178°, 0.95
3: C1-C2-C5-C6 -64°; O7-C8-C9-O10 177°; C8-C9-O11-H26 -179°, 1.57
4: C1-C2-C5-C6 62°; O7-C8-C9-O10 -144°; C8-C9-O11-H26 178°, 1.63
5: C1-C2-C5-C6 174°; O7-C8-C9-O10 15°; C8-C9-O11-H26 4°, 6.02

## FC(F)Cc1nc(OC(F)(F)F)no1

1: F1-C2-C4-C5 65°; C2-C4-C5-N6 52°; N6-C7-O8-C9 -179°; C7-O8-C9-F10 -61°, 0.00
2: F1-C2-C4-C5 177°; C2-C4-C5-N6 -50°; N6-C7-O8-C9 -16°; C7-O8-C9-F10 -54°, 0.27
3: F1-C2-C4-C5 62°; C2-C4-C5-N6 -116°; N6-C7-O8-C9 3°; C7-O8-C9-F10 -63°, 0.85
4: F1-C2-C4-C5 -65°; C2-C4-C5-N6 -105°; N6-C7-O8-C9 178°; C7-O8-C9-F10 61°, 1.50
5: F1-C2-C4-C5 -61°; C2-C4-C5-N6 -97°; N6-C7-O8-C9 -7°; C7-O8-C9-F10 64°, 1.71